Calculated bonds broken and formed (gas phase, 298.15 K, bond dissociation enthalpies in kJ/mol, ±2 kJ/mol)

C=CCC(=O)CC=O + N (ammonia) -> NC(=O)CC=O + C=CC (propene): ΔH -50.9 kJ/mol
  broken: C-C in C=CCC(=O)CC=O 289.3, N-H in N (ammonia) 448.6
  formed: C-N in NC(=O)CC=O 423.2, C-H in C=CC (propene) 365.6